Proton affinities of CC(=O)c1ccc(-c2ccccc2)nc1, calculated (isolated molecules, 298.15 K, ±0.6 kcal/mol)

ion formed,atom,proton affinity (kcal/mol)
CC(=O)c1ccc(-c2ccccc2)[nH+]c1,N,224.9
CC(=[OH+])c1ccc(-c2ccccc2)nc1,O,206.7